# Torsional profiles of C[C@@H](N)c1ccncc1, calculated (isolated molecules, the rest relaxed at each angle, atoms numbered as in the SMILES, hydrogens last, from a machine-learned potential, ±0.4 kJ/mol)

C1-C2-C4-C5 angle (degrees): relative energy (kJ/mol)
-150: 12.3
-120: 3.6
-90: 0.0
-60: 2.3
-30: 7.7
0: 10.7
30: 12.8
60: 3.7
90: 0.0
120: 2.2
150: 7.4
180: 10.8